# Enthalpies of isomers of C4H5F4NO (computed, isolated molecules, 298.15 K, from a machine-learned potential, ±0.2 kcal/mol)

isomer             enthalpy above the lowest of these (kcal/mol)
FCC/N=C/OC(F)(F)F  0.0
FCC/N=C\OC(F)(F)F  0.5